**Proton affinities, calculated (isolated molecules, 298.15 K, machine-learned potential, ±0.02 eV)**

**O=CCOC(=O)c1cccc(C=O)c1**

ion formed: atom, proton affinity (eV)
O=CCOC(=[OH+])c1cccc(C=O)c1: O, 8.662
O=CCOC(=O)c1cccc(C=[OH+])c1: O, 8.618
O=CC[OH+]C(=O)c1cccc(C=O)c1: O, 7.949

**C#CC=CCS(C)(=O)=O**

C#CC=CCS(C)(=O)=[OH+]: O, 8.549